Isomers (calculated, isolated molecules, 298.15 K, ±1 kJ/mol):

C11H16FN3O4S2:

{"isomer": "CCOc1cnnc(SCO[C@@H]2CC[C@@]2(F)S(C)(=O)=O)n1", "relative_enthalpy_kj_per_mol": 9.8}
{"isomer": "CCOc1cnnc(SCO[C@@H]2CC[C@]2(F)S(C)(=O)=O)n1", "relative_enthalpy_kj_per_mol": 0.0}

C14H25N3O3:

{"isomer": "CC(=O)N[C@@H]1CC[C@@H](OC(=O)[C@@H]2CCCNC2)CCN1", "relative_enthalpy_kj_per_mol": 0.0}
{"isomer": "CC(=O)N[C@@H]1CC[C@H](OC(=O)[C@@H]2CCCNC2)CCN1", "relative_enthalpy_kj_per_mol": 13.4}
{"isomer": "CC(=O)N[C@@H]1CC[C@H](OC(=O)[C@H]2CCCNC2)CCN1", "relative_enthalpy_kj_per_mol": 4.1}
{"isomer": "CC(=O)N[C@@H]1CC[C@@H](OC(=O)[C@H]2CCCNC2)CCN1", "relative_enthalpy_kj_per_mol": 9.1}

C13H12O:

{"isomer": "CC#C/C=C/C(=O)Cc1ccccc1", "relative_enthalpy_kj_per_mol": 0.0}
{"isomer": "CC#C/C=C\\C(=O)Cc1ccccc1", "relative_enthalpy_kj_per_mol": 7.0}

C8H12O:

{"isomer": "C#C[C@@H]1CCC[C@@H](O)C1", "relative_enthalpy_kj_per_mol": 0.1}
{"isomer": "C#C[C@@H]1CCC[C@H](O)C1", "relative_enthalpy_kj_per_mol": 0.0}

C18H28ClN3OS:

{"isomer": "C=C(Cl)N1CC[C@@H]2[C@@H](COc3ncc[nH]3)CCSC[C@@]21C(C)(C)C", "relative_enthalpy_kj_per_mol": 28.1}
{"isomer": "C=C(Cl)N1CC[C@@H]2[C@@H](COc3ncc[nH]3)CCSC[C@]21C(C)(C)C", "relative_enthalpy_kj_per_mol": 42.7}
{"isomer": "C=C(Cl)N1CC[C@@H]2[C@H](COc3ncc[nH]3)CCSC[C@@]21C(C)(C)C", "relative_enthalpy_kj_per_mol": 0.0}
{"isomer": "C=C(Cl)N1CC[C@@H]2[C@H](COc3ncc[nH]3)CCSC[C@]21C(C)(C)C", "relative_enthalpy_kj_per_mol": 63.9}

C7H16N2O:

{"isomer": "CN[C@@H]1C[C@H](CCO)CN1", "relative_enthalpy_kj_per_mol": 0.2}
{"isomer": "CN[C@@H]1C[C@@H](CCO)CN1", "relative_enthalpy_kj_per_mol": 0.0}

C8H12O:

{"isomer": "CC(C)/C=C\\C=C\\C=O", "relative_enthalpy_kj_per_mol": 6.2}
{"isomer": "CC(C)/C=C/C=C/C=O", "relative_enthalpy_kj_per_mol": 0.0}
{"isomer": "CC(C)/C=C/C=C\\C=O", "relative_enthalpy_kj_per_mol": 11.1}
{"isomer": "CC(C)/C=C\\C=C/C=O", "relative_enthalpy_kj_per_mol": 18.3}

C7H15N3O2:

{"isomer": "CN[C@@H]1C[C@@H](C(=O)OC)N[C@H]1N", "relative_enthalpy_kj_per_mol": 3.9}
{"isomer": "CN[C@@H]1C[C@@H](C(=O)OC)N[C@@H]1N", "relative_enthalpy_kj_per_mol": 0.2}
{"isomer": "CN[C@@H]1C[C@H](C(=O)OC)N[C@@H]1N", "relative_enthalpy_kj_per_mol": 0.0}
{"isomer": "CN[C@@H]1C[C@H](C(=O)OC)N[C@H]1N", "relative_enthalpy_kj_per_mol": 1.8}